Calculated positions (Å), relaxed molecules. Atoms in no particular order

Positions:
H1 -0.699 0.117 -3.915
H2 2.139 1.143 0.208
H3 -2.621 0.969 -0.935
Si4 -1.512 1.064 -3.124
H5 -0.431 -1.184 -1.208
H6 -0.927 1.090 0.763
C7 -0.915 -0.316 -0.775
H8 2.639 0.594 1.815
H9 0.730 -2.323 0.459
H10 -0.414 -1.419 2.546
C11 0.764 -0.259 1.137
H12 1.155 -0.891 3.174
H13 -0.173 0.264 3.027
H14 2.275 -1.792 1.123
H15 -2.667 1.493 -3.941
C16 -0.428 0.215 0.348
C17 1.424 -1.484 0.515
H18 1.788 -1.271 -0.490
H19 1.337 1.775 1.648
C20 -2.079 0.238 -1.537
H21 -2.786 -0.556 -1.794
C22 1.782 0.884 1.205
H23 -0.685 2.244 -2.803
C24 0.304 -0.597 2.557

Bonds of each atom but hydrogen, with their lengths:
Si4: H1 1.478, H15 1.478, C20 1.877, H23 1.476
C7: H5 1.084, C16 1.334, C20 1.497
C11: C16 1.506, C17 1.524, C22 1.532, C24 1.530
C16: H6 1.089, C7 1.334, C11 1.506
C17: H9 1.090, C11 1.524, H14 1.090, H18 1.090
C20: H3 1.091, Si4 1.877, C7 1.497, H21 1.094
C22: H2 1.090, H8 1.091, C11 1.532, H19 1.090
C24: H10 1.091, C11 1.530, H12 1.091, H13 1.091

Double bond: C7=C16

C16=C7 E: C11 and C20 on opposite sides

SMILES: CC(C)(C)/C=C/C[SiH3]

Atoms in the order of the SMILES: C22, C11, C17, C24, C16, C7, C20, Si4

Positions:
C1 0.466 -0.138 0.902
H2 -2.016 -0.521 -0.574
C3 0.723 -0.981 -1.044
H4 1.854 -1.908 0.704
C5 -2.035 1.401 0.219
C6 -0.007 0.267 -0.508
H7 -1.729 0.758 -1.750
H8 0.137 1.347 2.097
H9 -0.276 -0.794 1.371
C10 1.577 -0.962 0.247
N11 -2.376 2.152 1.029
H12 0.059 -1.846 -1.072
O13 0.902 0.856 1.788
H14 0.525 1.174 -0.797
H15 2.461 -0.339 0.122
C16 -1.503 0.428 -0.737
H17 1.238 -0.895 -1.996

Bonds of each atom but hydrogen, with their lengths:
C1: C6 1.541, H9 1.096, C10 1.530, O13 1.401
C3: C6 1.542, C10 1.548, H12 1.091, H17 1.086
C5: N11 1.156, C16 1.464
C6: C1 1.541, C3 1.542, H14 1.091, C16 1.522
C10: C1 1.530, C3 1.548, H4 1.087, H15 1.089
N11: C5 1.156
O13: C1 1.401, H8 0.960
C16: H2 1.091, C5 1.464, C6 1.522, H7 1.089

Triple bond: C5#N11

SMILES: N#CC[C@@H]1CC[C@H]1O

Atoms in the order of the SMILES: N11, C5, C16, C6, C3, C10, C1, O13

Positions:
C1 -0.813 2.513 -1.438
H2 -1.678 -3.808 2.207
H3 0.489 -3.511 -1.556
H4 -1.391 1.770 0.480
H5 -0.955 3.268 -3.905
H6 2.030 0.641 1.583
H7 0.696 1.525 2.290
C8 1.507 2.281 -2.005
C9 1.739 1.687 -0.769
H10 0.704 -1.218 -0.255
H11 -1.681 -2.099 3.976
C12 -0.484 -0.708 2.861
C13 0.225 2.700 -2.356
H14 -1.831 -3.994 -1.158
H15 -0.155 -5.240 -0.001
C16 -0.483 -2.640 0.839
C17 -1.157 -1.913 3.049
C18 0.184 -1.425 0.674
C19 0.711 1.494 0.148
C20 -1.154 -2.874 2.047
H21 2.325 2.425 -2.700
C22 -0.569 1.918 -0.211
H23 -1.813 2.840 -1.691
H24 2.743 1.368 -0.518
C25 0.960 0.839 1.482
N26 -0.010 3.352 -3.570
H27 -0.487 0.038 3.646
H28 0.651 3.121 -4.294
C29 0.198 -0.452 1.676
Si30 -0.497 -3.904 -0.530

Bonds of each atom but hydrogen, with their lengths:
C1: C13 1.398, C22 1.385, H23 1.082
C8: C9 1.391, C13 1.394, H21 1.083
C9: C8 1.391, C19 1.391, H24 1.083
C12: C17 1.393, H27 1.083, C29 1.391
C13: C1 1.398, C8 1.394, N26 1.398
C16: C18 1.396, C20 1.402, Si30 1.863
C17: H11 1.081, C12 1.393, C20 1.388
C18: H10 1.085, C16 1.396, C29 1.397
C19: C9 1.391, C22 1.395, C25 1.507
C20: H2 1.083, C16 1.402, C17 1.388
C22: C1 1.385, H4 1.084, C19 1.395
C25: H6 1.093, H7 1.092, C19 1.507, C29 1.512
N26: H5 1.006, C13 1.398, H28 1.007
C29: C12 1.391, C18 1.397, C25 1.512
Si30: H3 1.476, H14 1.477, H15 1.477, C16 1.863

Aromatic bonds: C1:C13, C1:C22, C8:C9, C8:C13, C9:C19, C12:C17, C12:C29, C16:C18, C16:C20, C17:C20, C18:C29, C19:C22

SMILES: Nc1ccc(Cc2cccc([SiH3])c2)cc1

Atoms in the order of the SMILES: N26, C13, C1, C22, C19, C25, C29, C12, C17, C20, C16, Si30, C18, C9, C8

Positions:
H1 2.613 -0.400 -0.033
H2 -1.573 0.018 1.282
H3 -1.949 -1.397 -1.452
H4 2.958 0.769 1.246
H5 0.424 1.238 -2.555
H6 -0.424 1.883 1.679
C7 2.242 0.027 0.897
H8 1.643 0.074 -3.126
C9 0.548 -0.535 -1.401
H10 -3.812 -0.850 0.923
C11 -3.496 -1.200 -0.051
N12 0.950 0.668 0.686
C13 1.198 0.531 -2.247
H14 0.169 0.524 2.659
C15 -1.234 -0.348 0.320
H16 2.178 -0.780 1.636
O17 0.387 -1.664 -1.811
C18 0.043 -0.105 -0.050
H19 1.934 1.098 -1.682
C20 -2.240 -1.019 -0.482
H21 -4.229 -1.707 -0.660
H22 1.225 1.905 2.319
C23 0.447 1.270 1.902

Bonds of each atom but hydrogen, with their lengths:
C7: H1 1.089, H4 1.089, N12 1.458, H16 1.096
C9: C13 1.508, O17 1.212, C18 1.505
C11: H10 1.082, C20 1.340, H21 1.079
N12: C7 1.458, C18 1.401, C23 1.447
C13: H5 1.093, H8 1.086, C9 1.508, H19 1.087
C15: H2 1.084, C18 1.352, C20 1.451
O17: C9 1.212
C18: C9 1.505, N12 1.401, C15 1.352
C20: H3 1.081, C11 1.340, C15 1.451
C23: H6 1.088, N12 1.447, H14 1.099, H22 1.087

Double bonds: C9=O17, C11=C20, C15=C18

C15=C18 E: C20 and N12 on opposite sides

SMILES: C=C/C=C(\C(C)=O)N(C)C

Atoms in the order of the SMILES: C11, C20, C15, C18, C9, C13, O17, N12, C7, C23

Positions:
H1 -2.362 -2.103 0.746
O2 -0.837 2.011 1.071
H3 -1.636 -1.401 -0.679
H4 0.642 -0.552 -2.044
C5 2.410 -0.385 -0.395
O6 -0.175 -0.269 -1.620
C7 -1.110 0.971 0.177
C8 -1.723 -0.196 0.957
H9 1.471 0.701 1.147
H10 0.807 -0.906 0.845
H11 -1.839 1.286 -0.577
C12 1.221 -0.016 0.367
H13 0.582 1.540 -0.963
C14 0.178 0.609 -0.559
H15 4.185 -0.949 -1.689
N16 -2.005 -1.304 0.252
H17 -1.200 1.710 1.919
C18 3.341 -0.685 -1.101
O19 -1.952 -0.063 2.149

Bonds of each atom but hydrogen, with their lengths:
O2: C7 1.398, H17 0.970
C5: C12 1.460, C18 1.206
O6: H4 0.963, C14 1.422
C7: O2 1.398, C8 1.532, H11 1.095, C14 1.527
C8: C7 1.532, N16 1.343, O19 1.221
C12: C5 1.460, H9 1.089, H10 1.092, C14 1.528
C14: O6 1.422, C7 1.527, C12 1.528, H13 1.092
N16: H1 1.005, H3 1.006, C8 1.343
C18: C5 1.206, H15 1.062
O19: C8 1.221

Double bond: C8=O19
Triple bond: C5#C18

C14 [C@@H]: H13, O6, C7 clockwise seen from C12
C7 [C@H]: H11, O2, C8 anticlockwise seen from C14

SMILES: C#CC[C@@H](O)[C@H](O)C(N)=O

Atoms in the order of the SMILES: C18, C5, C12, C14, O6, C7, O2, C8, N16, O19

Positions:
H1 2.725 -3.673 0.521
C2 1.648 -0.338 -0.915
H3 -1.087 0.059 -1.875
C4 0.734 -1.007 -0.102
H5 0.462 -2.828 1.025
C6 -0.597 -0.424 0.188
N7 3.287 -2.074 -0.641
C8 -1.221 -0.668 1.351
O9 -1.839 3.719 0.438
H10 -0.754 -1.256 2.129
C11 -2.010 2.319 0.621
C12 -1.835 1.583 -0.670
H13 -1.331 1.933 1.384
H14 -2.249 2.089 -1.534
C15 1.135 -2.238 0.418
C16 2.403 -2.719 0.127
H17 -2.216 -0.293 1.537
H18 -0.943 3.868 0.128
H19 1.398 0.619 -1.352
C20 2.895 -0.904 -1.146
H21 -3.028 2.203 0.995
C22 -1.194 0.421 -0.859
H23 3.617 -0.389 -1.767

Bonds of each atom but hydrogen, with their lengths:
C2: C4 1.394, H19 1.081, C20 1.389
C4: C2 1.394, C6 1.482, C15 1.395
C6: C4 1.482, C8 1.342, C22 1.472
N7: C16 1.337, C20 1.333
C8: C6 1.342, H10 1.081, H17 1.079
O9: C11 1.422, H18 0.960
C11: O9 1.422, C12 1.496, H13 1.092, H21 1.091
C12: C11 1.496, H14 1.083, C22 1.340
C15: C4 1.395, H5 1.081, C16 1.387
C16: H1 1.081, N7 1.337, C15 1.387
C20: C2 1.389, N7 1.333, H23 1.083
C22: H3 1.084, C6 1.472, C12 1.340

Double bonds: C6=C8, C12=C22
Aromatic bonds: C2:C4, C2:C20, C4:C15, N7:C16, N7:C20, C15:C16

C22=C12 Z: C6 and C11 on the same side

SMILES: C=C(/C=C\CO)c1ccncc1

Atoms in the order of the SMILES: C8, C6, C22, C12, C11, O9, C4, C15, C16, N7, C20, C2